Distorted molecules: calculated positions (bohr) and forces (hartree/bohr, ±0.00018); atoms in the order of the SMILES, hydrogens last

# C/[N+]([O-])=C/[C@H]1CO1

Energy above the relaxed shape: 0.1084 hartree

Positions:
C1 -2.290 2.192 -3.441
N2 -1.569 1.395 -0.848
O3 -3.568 1.393 0.582
C4 0.594 0.105 -0.145
C5 1.131 -0.528 2.219
C6 2.171 -3.299 2.765
O7 3.492 -0.824 2.999
H8 -3.645 1.142 -3.971
H9 -2.534 4.392 -3.170
H10 -0.285 2.053 -4.418
H11 1.879 0.107 -1.981
H12 0.088 0.160 3.736
H13 1.993 -4.087 4.625
H14 2.684 -4.198 1.325

Forces:
C1 0.1883 0.1240 0.0557
N2 -0.0199 -0.0524 0.0403
O3 0.0219 0.0099 -0.0001
C4 -0.0375 0.0842 -0.1943
C5 -0.0094 -0.0738 0.0934
C6 -0.0377 0.1343 0.1170
O7 0.0731 -0.0270 -0.0022
H8 -0.1002 -0.0699 -0.0468
H9 -0.0100 -0.0489 -0.0130
H10 -0.0495 -0.0018 -0.0003
H11 -0.0161 -0.0078 0.0538
H12 -0.0370 0.0138 0.0133
H13 -0.0088 -0.0065 -0.0013
H14 0.0428 -0.0782 -0.1157

# Cc1ccc([C@H](C=O)CS(C)(=O)=O)cc1

Energy above the relaxed shape: 0.0154 hartree

Positions:
C1 -4.369 -5.836 -2.446
C2 -2.805 -3.462 -2.116
C3 -3.867 -1.115 -1.661
C4 -2.445 1.095 -1.215
C5 0.174 0.844 -1.357
C6 1.845 3.154 -0.857
C7 3.599 3.523 -3.003
O8 5.881 3.488 -2.891
C9 3.357 3.062 1.540
S10 1.375 3.142 4.367
C11 0.464 0.073 4.917
O12 -0.730 4.741 3.891
O13 3.093 3.809 6.400
C14 1.289 -1.474 -1.804
C15 -0.185 -3.571 -2.179
H16 -4.793 -6.652 -0.660
H17 -6.110 -5.277 -3.317
H18 -3.431 -7.267 -3.640
H19 -5.942 -0.914 -1.600
H20 -3.321 2.853 -0.876
H21 0.631 4.762 -0.858
H22 2.655 3.812 -4.851
H23 4.568 1.280 1.716
H24 4.556 4.647 1.728
H25 -0.723 0.073 6.593
H26 -0.725 -0.581 3.313
H27 2.053 -1.229 5.194
H28 3.386 -1.611 -1.848
H29 0.747 -5.452 -2.547

Forces:
C1 0.0135 0.0126 -0.0162
C2 0.0051 -0.0070 0.0007
C3 -0.0269 0.0211 0.0071
C4 0.0129 -0.0437 -0.0166
C5 0.0032 0.0277 0.0108
C6 0.0002 -0.0191 0.0007
C7 0.0089 0.0008 -0.0259
O8 -0.0031 -0.0003 0.0036
C9 -0.0103 -0.0475 0.0231
S10 0.0586 0.0215 0.0115
C11 -0.0223 -0.0322 -0.0133
O12 -0.0188 0.0024 -0.0060
O13 -0.0123 -0.0052 -0.0111
C14 0.0253 0.0024 -0.0010
C15 0.0147 -0.0412 -0.0071
H16 -0.0032 -0.0084 0.0158
H17 -0.0120 -0.0026 -0.0058
H18 -0.0030 0.0090 0.0061
H19 0.0117 -0.0041 -0.0007
H20 -0.0077 0.0154 0.0047
H21 -0.0110 0.0154 0.0032
H22 0.0006 -0.0001 0.0019
H23 -0.0163 0.0252 -0.0040
H24 0.0131 0.0179 0.0039
H25 0.0011 0.0034 0.0028
H26 0.0086 0.0032 0.0096
H27 -0.0018 0.0098 -0.0016
H28 -0.0180 0.0000 -0.0007
H29 -0.0109 0.0233 0.0045